Geometry (calculated, isolated molecules, Å, at the energy minimum):

**CC(=O)N[C@H]1CCC[C@@H](C2CC2)C1, C11H19NO**

32
CC(=O)N[C@H]1CCC[C@@H](C2CC2)C1
C -0.2417 0.6551 3.6363
C 0.2918 0.5301 0.3512
H -0.0896 1.4906 0.7038
H 0.4553 -1.1338 4.7641
C -0.1415 -2.2328 -0.5408
H 0.1358 -2.7034 1.5562
C -0.2651 0.2243 -1.0309
H -1.3562 0.2026 -0.9868
H 1.3078 -1.0902 -1.6535
C 0.4208 -1.9280 0.8431
H 1.5155 -1.9236 0.7988
H 0.6837 3.2158 -3.5098
H 0.9491 1.7837 -1.8118
H -1.2306 -2.3143 -0.4768
C -0.6320 1.5324 -3.0781
N 0.0834 1.2941 -1.9489
O -1.6466 0.9126 -3.3502
C -0.0528 -0.5693 1.3543
C 0.5122 -0.2590 2.7150
H -0.9124 3.2516 -4.2899
C 0.2203 -1.1324 -1.5312
H 1.3840 0.6162 0.2876
H 0.2260 -3.1951 -0.8983
H -1.1880 1.0393 3.2830
H 0.3158 1.3303 4.2667
C -0.1585 -0.8191 3.9344
C -0.0893 2.6129 -3.9816
H -1.1457 -0.6071 1.4491
H 0.3220 2.1436 -4.8735
H -1.0494 -1.4103 3.7775
H 1.5934 -0.1914 2.7515
H -0.2171 -1.3253 -2.5106

Rotational constants (GHz): 1.620, 0.372, 0.326

**diazomethylbenzene, [N-]=[N+]=Cc1ccccc1, C7H6N2**

15
[N-]=[N+]=Cc1ccccc1
N -1.9228 -0.1214 -2.2070
H -1.8453 1.7226 -1.3932
C -0.4454 0.2990 -0.3782
H 1.3872 1.6029 2.1652
C -1.4475 0.7240 -1.3405
H -0.3275 -1.7519 -1.0323
H 1.3718 -2.3883 0.6181
C 1.4973 -0.4369 1.5038
C 0.0431 -1.0117 -0.3348
C 1.0049 -1.3718 0.5990
H 2.2469 -0.7209 2.2278
H -0.3190 2.2500 0.5144
C 1.0135 0.8669 1.4674
N -2.3087 -0.8960 -2.9473
C 0.0513 1.2336 0.5375

Rotational constants (GHz): 4.690, 1.067, 0.869

**FC(F)(F)[C@H]1O[C@H]1C1CCC1, C7H9F3O**

20
FC(F)(F)[C@H]1O[C@H]1C1CCC1
C 0.6706 2.4512 0.9163
H 2.3714 1.9170 -0.2834
H 1.7585 -0.3840 -0.8515
O 2.0065 0.3566 1.1096
H -2.4833 -1.7936 0.0421
H -1.8866 0.4348 -0.9555
C -1.1755 -0.3863 -0.9987
F -0.0683 3.0359 -0.0363
C 1.1917 0.0672 -0.0408
C 1.5909 1.4352 0.2952
C -0.3130 -2.0566 0.0390
H 0.4273 -2.4592 -0.6534
F -0.1573 1.9471 1.8244
C -1.6623 -1.8148 -0.6721
H -0.6585 -0.3608 -1.9592
H -0.3026 -2.6429 0.9539
H -0.5986 -0.1737 1.0951
F 1.3803 3.4148 1.5133
C -0.1638 -0.5223 0.1631
H -1.9271 -2.4653 -1.5012

Rotational constants (GHz): 2.222, 0.678, 0.604

**FC(F)(F)[C@H]1O[C@@H]1C1CCC1, C7H9F3O**

20
FC(F)(F)[C@H]1O[C@@H]1C1CCC1
H -0.8943 -2.8527 -0.1997
C -0.6711 0.3587 -0.5738
O -1.0875 1.0813 0.5981
H -1.2392 -1.6835 1.0956
H 0.5971 -1.1776 -1.2907
C 0.1714 -0.8527 -0.3396
H 0.8341 1.8407 0.0900
C -0.4826 -2.0445 0.4001
H 0.8418 -2.5508 2.1645
H 1.4834 -2.9890 0.5707
F 0.0917 3.1754 -2.0667
C 1.2511 -0.8204 0.7638
C 0.8668 -2.2750 1.1138
C -0.7018 2.8956 -1.0250
H 0.9561 -0.1390 1.5612
H -1.4599 0.2698 -1.3126
F -0.7265 3.9760 -0.2406
F -1.9341 2.7038 -1.4882
H 2.2768 -0.6165 0.4652
C -0.1731 1.7006 -0.2860

Rotational constants (GHz): 2.915, 0.531, 0.521

**C=C/C(=N/O)[C@H]1N[C@H](C(N)=O)[C@H]([C@H](O)/C=C/c2ncco2)CO1, C14H18N4O5**

41
C=C/C(=N/O)[C@H]1N[C@H](C(N)=O)[C@H]([C@H](O)/C=C/c2ncco2)CO1
H -0.7681 -2.8301 1.3462
O 1.0948 2.2726 -1.1600
C 2.9569 1.8428 0.7522
H -3.3720 1.4433 -3.2348
H -1.7214 -1.2022 -2.0541
C -2.3007 -3.7581 0.2161
O 5.2848 1.7685 1.3001
H 1.3863 1.5241 2.0941
C 6.0476 1.5255 2.4044
H 3.2600 2.0805 -0.2570
C -1.7380 -1.4957 -1.0007
C -1.4584 -3.6517 1.2499
H -0.0796 2.7718 0.4607
H -4.3143 -2.5636 -3.2178
H -3.6266 0.2123 -2.0141
O -0.4048 -1.6564 -0.5685
H -0.3680 0.3077 1.0950
H -2.2933 1.4845 0.3824
H -2.6067 -0.7594 0.6777
H -1.4476 -4.4210 2.0077
H 0.3225 -0.1761 -1.8218
H -2.9638 -4.6108 0.1469
C 4.0045 1.6369 1.7334
C 5.2156 1.2628 3.4352
C 0.5480 1.9474 0.0926
O -3.6425 -2.1469 -2.6733
N 3.9046 1.3364 2.9924
C -1.8003 0.8276 -0.3397
C -0.3227 0.6742 0.0636
H 0.3325 2.4923 -1.7177
O -1.3970 2.4258 -2.1154
H 7.1120 1.5791 2.2831
C 0.3129 -0.4377 -0.7589
H 1.3356 -0.6230 -0.4409
N -3.1531 1.0372 -2.3436
H 5.4604 1.0267 4.4544
C -2.4862 -2.7999 -0.8731
C 1.6641 1.7541 1.0718
N -3.4286 -3.1220 -1.6893
N -2.4777 -0.4724 -0.2850
C -2.0720 1.4931 -1.6942

Rotational constants (GHz): 0.465, 0.122, 0.103

**C=C/C(=N/O)[C@H]1N[C@H](C(N)=O)[C@@H]([C@H](O)/C=C/c2ncco2)CO1, C14H18N4O5**

41
C=C/C(=N/O)[C@H]1N[C@H](C(N)=O)[C@@H]([C@H](O)/C=C/c2ncco2)CO1
C -0.8365 1.5994 0.4954
H 4.0807 -0.0115 1.9562
N 3.7167 -2.4035 -2.2075
H 2.0191 -1.6749 -0.3922
C -2.6423 1.3837 2.2075
H 2.1201 0.7102 -2.0521
O 0.3986 -1.3227 -1.5838
O 1.8176 0.9705 2.3119
C -0.3729 -0.1920 -1.2106
H 3.8878 -0.1444 0.2210
H -6.3130 0.4535 4.6898
H 0.0305 -0.3357 0.8861
N 3.5609 0.1724 1.1180
H 0.4387 -0.6399 -3.8101
H 1.5749 1.9484 -0.2644
O -0.2302 2.4889 1.3969
H -1.0280 2.1777 -0.4184
H 0.3915 1.9868 1.9544
H -0.3315 0.5744 -1.9972
C 1.7936 -1.1638 -1.3295
N -4.4387 1.1380 3.8659
O 4.0772 -2.3652 -0.8548
H -2.0971 2.0321 2.8769
H 2.9700 -2.2406 -4.4900
C -3.9083 0.8916 2.7073
C 1.5549 0.8740 -0.0717
H 4.8800 -2.8915 -0.8502
H -2.7304 0.4489 0.3363
C -2.1569 1.0863 0.9997
N 2.2218 0.2011 -1.1851
C 2.2459 -1.7492 -3.8529
C -5.7678 -0.1933 2.6700
O -4.6624 0.0828 1.9173
C 0.0842 0.4254 0.1038
H -1.3985 -0.5476 -1.1502
H -6.5103 -0.8291 2.2279
C 1.1976 -1.1251 -4.4009
H 1.0830 -1.1171 -5.4746
C -5.6390 0.4430 3.8530
C 2.5943 -1.8146 -2.4343
C 2.3242 0.6726 1.2351

Rotational constants (GHz): 0.485, 0.116, 0.103